**Geometry and vibrations, calculated (isolated molecules, Å, at the energy minimum)**

NNc1cc(S(N)(=O)=O)cc2ncc(CO)nc12, C9H11N5O3S

29
NNc1cc(S(N)(=O)=O)cc2ncc(CO)nc12
C -0.6851 1.5207 -1.2012
N -2.7729 -0.0972 2.1741
N -0.8372 4.1859 -1.2126
C 0.9586 -0.1846 -0.9456
C 0.4468 0.9133 -1.6732
H -2.8026 0.8400 2.5525
H 0.9382 1.2365 -2.5777
H 0.9493 -3.0661 2.4281
H 3.4074 -2.3298 -1.0487
H 2.4114 -4.3323 0.5866
O -0.7185 2.9307 -3.3638
C 2.3960 -3.4594 1.2464
O 1.6365 -3.7422 2.3884
O -2.7722 2.8537 -1.9419
H -1.1871 -1.3491 2.1244
C 2.5131 -1.8261 -0.7003
S -1.3522 2.8938 -2.0868
N -1.4437 -0.4148 1.8575
C 0.3127 -0.6270 0.2262
C -1.3580 1.0977 -0.0361
C 1.8602 -2.2820 0.4772
H -0.1083 4.6971 -1.6881
H 3.4331 -3.2483 1.5269
H -3.3486 -0.1169 1.3378
H -1.6144 4.7668 -0.9344
N 0.7822 -1.6936 0.9293
H -2.2585 1.6111 0.2648
N 2.0830 -0.8108 -1.4014
C -0.8692 0.0330 0.6915

Harmonic vibrations (cm^-1): 25, 40, 71, 96, 116, 125, 140, 171, 184, 204, 218, 260, 275, 312, 331, 344, 380, 394, 419, 446, 463, 489, 496, 521, 554, 563, 590, 615, 634, 637, 669, 684, 750, 821, 845, 866, 883, 892, 917, 935, 958, 999, 1034, 1082, 1091, 1106, 1117, 1173, 1192, 1219, 1253, 1267, 1296, 1298, 1334, 1348, 1366, 1407, 1414, 1442, 1464, 1473, 1500, 1511, 1551, 1589, 1617, 1633, 1653, 1694, 3009, 3038, 3162, 3217, 3230, 3453, 3539, 3559, 3627, 3656, 3741
Zero-point energy: 136.8 kcal/mol
Entropy at 298.15 K (vibrations below 60 cm^-1 counted as 60): 543.4 J/(mol K)
Rotational constants (GHz): 0.754, 0.220, 0.177

NNc1cc(S[C@@H]2CS[C@@H]3OCC[C@@H]23)c(OC(F)(F)F)o1, C11H13F3N2O3S2

34
NNc1cc(S[C@@H]2CS[C@@H]3OCC[C@@H]23)c(OC(F)(F)F)o1
O 0.2066 -1.2678 -2.6281
H -0.8480 -2.4426 2.4536
H -1.0770 -1.8896 0.7892
C 1.3515 -3.9048 -1.5493
H 0.5413 2.2089 2.8844
C -0.0312 2.1794 1.9570
S 1.6028 -0.9326 1.0378
H 0.0636 2.6882 -3.3901
H -1.3501 3.6279 2.9648
H -0.9520 0.7411 0.6692
C 0.4478 0.0703 -2.5979
H 1.5823 2.0726 -3.4860
C -0.5630 0.7851 1.6911
H -1.6010 3.5462 1.2122
C 0.9437 0.4567 -1.3948
N 0.1029 0.7493 -3.7471
F 2.4775 -3.6385 -0.9054
N 0.6523 2.0395 -3.8939
F 1.6061 -3.8403 -2.8507
C -1.7722 0.8007 2.5932
C -1.3654 2.9640 2.1004
C 1.0127 -0.7484 -0.5954
F 0.9563 -5.1218 -1.2470
C -1.0127 -1.5702 1.8275
C 0.1116 -0.5283 1.9952
H -1.4674 0.8283 3.6474
O -2.4301 1.9960 2.2632
H 1.2273 1.4466 -1.0884
O 0.3421 -3.0566 -1.1885
H 0.5906 2.5755 1.1574
H 0.4772 -0.5321 3.0255
C 0.5645 -1.7377 -1.4023
S -2.6180 -0.7679 2.2809
H 0.2276 0.2030 -4.5850

Harmonic vibrations (cm^-1): 14, 26, 33, 38, 54, 68, 88, 106, 117, 126, 140, 166, 204, 216, 255, 285, 307, 325, 354, 387, 402, 427, 435, 459, 475, 486, 550, 558, 584, 620, 645, 650, 664, 686, 709, 713, 752, 783, 794, 810, 816, 865, 901, 922, 933, 934, 955, 989, 1006, 1016, 1079, 1095, 1098, 1133, 1142, 1154, 1181, 1189, 1194, 1225, 1229, 1238, 1243, 1254, 1278, 1292, 1299, 1303, 1314, 1316, 1337, 1342, 1366, 1372, 1384, 1425, 1489, 1501, 1513, 1529, 1660, 1661, 1693, 2973, 3033, 3052, 3054, 3066, 3079, 3106, 3126, 3140, 3274, 3448, 3567, 3584
Zero-point energy: 157.1 kcal/mol
Entropy at 298.15 K (vibrations below 60 cm^-1 counted as 60): 616.4 J/(mol K)
Rotational constants (GHz): 0.354, 0.179, 0.140

NNc1cc(S[C@@H]2CS[C@H]3OCC[C@@H]32)c(OC(F)(F)F)o1, C11H13F3N2O3S2

34
NNc1cc(S[C@@H]2CS[C@H]3OCC[C@@H]32)c(OC(F)(F)F)o1
O -1.4300 2.1429 -2.2121
H 2.4314 -0.4334 2.3204
S 2.7330 -1.8339 -0.0443
F -3.1869 3.5560 -0.3416
C -1.2684 1.6799 -0.9409
N -1.1809 0.2793 -5.2475
C -2.3863 3.0226 0.5708
O 2.4726 -2.8899 2.5025
H -1.9255 -0.4025 -5.2944
H 1.5201 -0.0401 -1.1518
C -1.3551 1.0493 -3.0161
C 1.8085 -2.2230 1.4571
S -0.7587 -0.6526 0.4844
F -2.1071 3.9294 1.4834
H -1.0224 -1.0861 -2.6604
C 1.9478 -0.1662 -0.1601
F -3.0329 2.0176 1.1402
C -1.1228 -0.0798 -2.2976
H 1.0506 -3.4593 3.9082
N -1.5786 1.2953 -4.3544
H 0.8521 -0.6056 4.1541
C 1.4657 -0.8823 2.0664
C 0.8084 -1.3427 3.3561
C 0.8923 -0.0309 0.9538
C 1.6743 -2.5964 3.6734
H 0.9079 -2.7808 1.1796
H 2.3681 -2.4275 4.4933
H 2.7203 0.5883 -0.0142
O -1.1950 2.6235 0.0314
H -0.3477 -0.1871 -4.9005
H 0.7818 1.0155 1.2363
C -1.0635 0.3441 -0.9167
H -1.2400 2.1960 -4.6546
H -0.2330 -1.6197 3.1958

Harmonic vibrations (cm^-1): 11, 17, 24, 43, 53, 70, 88, 90, 112, 125, 151, 173, 198, 212, 254, 302, 315, 332, 346, 374, 405, 418, 450, 462, 475, 526, 556, 586, 619, 631, 639, 650, 655, 682, 690, 709, 759, 774, 785, 806, 816, 856, 907, 921, 931, 936, 949, 981, 1001, 1015, 1075, 1087, 1097, 1117, 1146, 1149, 1174, 1190, 1195, 1226, 1231, 1237, 1248, 1261, 1279, 1292, 1296, 1297, 1301, 1311, 1343, 1348, 1368, 1373, 1381, 1411, 1490, 1506, 1512, 1529, 1657, 1662, 1694, 3007, 3028, 3053, 3060, 3071, 3081, 3111, 3125, 3132, 3276, 3448, 3567, 3584
Zero-point energy: 157.1 kcal/mol
Entropy at 298.15 K (vibrations below 60 cm^-1 counted as 60): 616.8 J/(mol K)
Rotational constants (GHz): 0.357, 0.168, 0.124

NNc1cc(S[C@@H]2CS[C@H]3OCC[C@H]32)c(OC(F)(F)F)o1, C11H13F3N2O3S2

34
NNc1cc(S[C@@H]2CS[C@H]3OCC[C@H]32)c(OC(F)(F)F)o1
C 1.9980 -2.3101 0.3081
H 1.4080 -5.0100 0.2794
O 2.5815 -1.1747 -0.1615
C -2.3816 -0.8361 0.2773
C 3.1320 1.7279 0.6634
H 0.2470 -2.7234 1.5523
S -0.4073 0.4101 1.8529
H -1.6434 -1.5850 -0.0090
H -2.4620 1.1387 1.0728
C -2.7599 2.9101 -1.1623
S -3.4792 -0.4591 -1.1132
H 3.5900 -3.3954 -0.2386
O -2.9512 1.9614 -2.2087
H -3.4844 2.7353 -0.3604
H -0.6297 3.0839 -1.4012
C -1.2775 1.1253 -0.7256
F 2.7203 1.9094 1.9085
H -1.1220 3.0474 0.2989
N 2.2776 -4.6386 0.6358
H 2.1429 -4.4010 1.6143
F 3.3517 2.8982 0.1046
H -2.9255 3.8977 -1.5824
N 2.5946 -3.4820 -0.1057
H -0.2939 0.7473 -0.9989
C 0.9011 -2.0295 1.0572
C -2.3090 0.7697 -1.8242
H -1.8628 0.3445 -2.7189
F 4.2702 1.0468 0.7094
O 2.1922 1.0923 -0.0994
C -1.3362 2.6530 -0.6937
C 1.8273 -0.1462 0.3129
H -2.9698 -1.2133 1.1108
C 0.7822 -0.5866 1.0507
C -1.7213 0.4920 0.5944

Harmonic vibrations (cm^-1): 17, 25, 28, 41, 56, 59, 76, 119, 129, 142, 175, 198, 201, 234, 257, 307, 327, 336, 374, 381, 404, 427, 442, 451, 466, 501, 553, 583, 619, 632, 643, 650, 686, 697, 712, 746, 758, 765, 784, 816, 840, 854, 903, 922, 934, 938, 954, 961, 1000, 1015, 1046, 1076, 1096, 1100, 1122, 1144, 1172, 1189, 1207, 1228, 1230, 1236, 1244, 1247, 1261, 1278, 1296, 1300, 1313, 1325, 1332, 1342, 1356, 1368, 1372, 1390, 1489, 1495, 1514, 1524, 1659, 1660, 1694, 3016, 3046, 3062, 3068, 3094, 3109, 3121, 3130, 3135, 3275, 3449, 3568, 3585
Zero-point energy: 157.4 kcal/mol
Entropy at 298.15 K (vibrations below 60 cm^-1 counted as 60): 610.2 J/(mol K)
Rotational constants (GHz): 0.329, 0.193, 0.141

NNc1cc([N+](=O)[O-])cc2ncc(C#CN3CC[C@@H]4CC[C@@H]43)nc12, C16H16N6O2

40
NNc1cc([N+](=O)[O-])cc2ncc(C#CN3CC[C@@H]4CC[C@@H]43)nc12
H -6.4310 -0.2835 -0.7004
N 1.9644 -2.2466 1.4832
H 4.9939 2.5754 -0.7892
O 7.6199 -0.7141 0.8549
H -0.0705 -2.4652 1.4534
N 6.7167 -1.3906 1.3286
C -0.7919 -0.5011 -0.1942
H -3.3401 2.0694 -0.7802
H 6.0357 0.4966 -0.3701
O 6.8765 -2.2987 2.1295
N 1.5424 -0.1119 -0.3197
C 0.7746 -1.9017 1.0781
H -4.3436 -1.6464 -0.1311
H -5.1800 2.0447 0.7929
N 4.5440 2.2686 -1.6463
H -3.5026 0.4786 1.7558
C 0.5395 -0.8169 0.1714
H -2.9763 1.3922 -2.3753
N -3.2019 -0.0447 -0.8591
H 4.4950 -2.6427 2.1065
C -4.3053 -0.5628 -0.0482
C -5.5237 0.2812 -0.5050
C 2.7872 -0.4683 0.0813
C -5.0517 1.0935 -1.7046
H -5.2238 0.5404 -2.6274
C 5.1678 -0.0322 -0.0127
N 3.6220 1.2499 -1.3692
C -4.4203 0.0351 1.3727
H 2.6600 1.5424 -1.4064
C 5.3431 -1.0855 0.9015
C 3.0135 -1.5221 0.9896
H -4.7926 -0.6854 2.0976
H 5.2611 1.9022 -2.2583
H -6.4501 0.9847 1.4100
H -5.5536 2.0572 -1.7777
C -3.5548 1.2442 -1.4668
C 4.3217 -1.8398 1.4094
C -5.5110 1.0091 0.8640
C -1.9481 -0.2837 -0.4970
C 3.8939 0.2783 -0.4411

Harmonic vibrations (cm^-1): 18, 20, 27, 42, 46, 70, 96, 101, 121, 151, 172, 197, 202, 218, 236, 246, 322, 341, 347, 370, 374, 403, 436, 453, 474, 494, 534, 543, 552, 568, 580, 586, 613, 620, 657, 703, 709, 735, 754, 760, 796, 808, 823, 846, 863, 868, 894, 897, 912, 921, 948, 958, 968, 973, 989, 994, 1002, 1068, 1076, 1078, 1105, 1136, 1153, 1182, 1201, 1208, 1217, 1230, 1232, 1252, 1269, 1278, 1285, 1300, 1308, 1324, 1333, 1337, 1350, 1359, 1376, 1381, 1407, 1423, 1455, 1476, 1477, 1490, 1499, 1513, 1528, 1538, 1582, 1602, 1643, 1657, 1694, 2274, 3012, 3063, 3064, 3070, 3098, 3112, 3113, 3120, 3123, 3138, 3174, 3242, 3248, 3450, 3553, 3614
Zero-point energy: 197.1 kcal/mol
Entropy at 298.15 K (vibrations below 60 cm^-1 counted as 60): 624.6 J/(mol K)
Rotational constants (GHz): 0.661, 0.082, 0.074

NNc1cc([N+](=O)[O-])cc2ncc(C#CN3CC[C@@H]4CC[C@H]43)nc12, C16H16N6O2

40
NNc1cc([N+](=O)[O-])cc2ncc(C#CN3CC[C@@H]4CC[C@H]43)nc12
C -0.5640 -0.5658 0.3832
H 4.0629 1.2402 3.3559
H -3.6968 -3.9523 1.5781
C 0.4992 0.3704 0.3446
N 2.4081 2.0506 0.4180
H 0.0716 -1.3891 2.2935
H -4.4152 -1.2469 -4.1290
H 2.7121 1.9021 -1.6927
C 3.6023 1.8241 1.2170
C -0.6687 -1.4504 1.5058
H -5.2092 -2.5747 -2.1886
H 6.0495 1.7802 1.8526
H 3.4676 2.9111 3.1267
N -4.2754 -0.4715 -3.4950
H 4.7594 3.7547 -1.2465
H 5.0262 2.0121 -1.0685
C -4.4492 -2.4872 -1.4300
H 5.8805 3.4164 2.5382
H 2.3887 3.5362 -1.0979
N -1.6221 -2.3299 1.6333
C -3.6100 -3.3023 0.7234
C -3.4017 -1.5967 -1.5440
N -1.4405 -0.6125 -0.6031
C -2.4325 -1.5298 -0.4897
H -2.5806 -0.0138 -2.4727
H -5.1326 -0.3436 -2.9659
C 4.4502 2.8629 -0.7063
C 1.4251 1.1555 0.3786
C -2.5427 -2.3858 0.6243
O -6.4500 -4.2619 -1.1384
H 3.9533 3.8704 1.0908
C 5.3627 2.6036 2.0394
N -3.2152 -0.7792 -2.6299
C -4.5211 -3.3159 -0.2966
N -5.6528 -4.2507 -0.2098
O -5.7326 -4.9589 0.7819
C 4.4861 2.9575 0.8065
H 4.0676 0.8740 0.9238
C 4.0216 2.0884 2.6796
C 2.9183 2.6084 -0.8904

Harmonic vibrations (cm^-1): 18, 21, 25, 44, 57, 88, 97, 106, 148, 161, 171, 195, 207, 221, 246, 275, 320, 330, 343, 369, 393, 398, 437, 453, 477, 488, 504, 536, 547, 553, 575, 581, 591, 623, 646, 660, 706, 721, 760, 761, 798, 808, 823, 844, 858, 869, 880, 897, 918, 924, 942, 949, 960, 972, 990, 999, 1045, 1068, 1076, 1105, 1136, 1140, 1148, 1176, 1196, 1210, 1214, 1221, 1230, 1244, 1247, 1266, 1282, 1297, 1307, 1327, 1337, 1350, 1358, 1379, 1405, 1414, 1423, 1434, 1454, 1474, 1490, 1502, 1508, 1512, 1521, 1538, 1583, 1602, 1642, 1657, 1693, 2273, 2979, 3024, 3064, 3069, 3082, 3085, 3112, 3131, 3149, 3159, 3174, 3240, 3248, 3452, 3556, 3609
Zero-point energy: 197.1 kcal/mol
Entropy at 298.15 K (vibrations below 60 cm^-1 counted as 60): 620.2 J/(mol K)
Rotational constants (GHz): 0.665, 0.079, 0.071